Enthalpies of homolysis of O=C=C(CF)CCO, calculated (gas phase, 298.15 K, machine-learned potential, ±1.9 kJ/mol):

bond: radicals formed; enthalpy of homolysis (kJ/mol)
O-H: [O]CCC(=C=O)CF + [H]; 446.7
C-F: [CH2]C(=C=O)CCO + [F]; 428.7
C-O: [CH2]CC(=C=O)CF + [OH]; 402.4
C-H: O=C=C([CH]F)CCO + [H]; 400.7
C-H: O=C=C(CF)C[CH]O + [H]; 397.9
C-C: O=C=[C]CCO + [CH2]F; 390.3
C-C: O=C=[C]CF + [CH2]CO; 389.8
C-H: O=C=C([CH]CO)CF + [H]; 384.6
C-C: [CH2]C(=C=O)CF + [CH2]O; 328.6